Conformers, computed (gas phase, atoms numbered as in the SMILES, hydrogens last, machine-learned potential, ±0.4 kJ/mol)

C[C@@H]1CCN[C@H]1[N+](=O)[O-]

| conformer | shape | ΔE (kJ/mol) |
| --- | --- | --- |
| 1 | N5-C6-N7-O8 -1° | 0.00 |
| 2 | N5-C6-N7-O8 -173° | 0.73 |
| 3 | N5-C6-N7-O8 32° | 9.57 |
| 4 | N5-C6-N7-O8 39° | 13.39 |

CCC(C)(C)CC1CC1

| conformer | shape | ΔE (kJ/mol) |
| --- | --- | --- |
| 1 | C1-C2-C3-C4 177°; C2-C3-C6-C7 57°; C3-C6-C7-C8 90° | 0.00 |
| 2 | C1-C2-C3-C4 -173°; C2-C3-C6-C7 60°; C3-C6-C7-C8 -163° | 1.06 |
| 3 | C1-C2-C3-C4 61°; C2-C3-C6-C7 -176°; C3-C6-C7-C8 -159° | 2.00 |
| 4 | C1-C2-C3-C4 60°; C2-C3-C6-C7 178°; C3-C6-C7-C8 -161° | 2.26 |
| 5 | C1-C2-C3-C4 64°; C2-C3-C6-C7 -62°; C3-C6-C7-C8 -160° | 2.38 |